**Calculated electron affinities of radicals (gas phase, 298.15 K, ±0.5 kcal/mol)**

radical: anion; electron affinity (kcal/mol)
- [S]c1ccc2cc(C3CC3)oc2c1: [S-]c1ccc2cc(C3CC3)oc2c1; 52.4
- C=C[C](C#N)CCO: C=C[C-](C#N)CCO; 42.5
- C=CC(C#N)CC[O]: C=CC(C#N)CC[O-]; 57.4
- O=C(C=CC(O)[S])[N+](=O)[O-]: O=C(C=CC(O)[S-])[N+](=O)[O-]; 79.4
- [CH2]C(=O)CC=NCC(C)C: [CH2-]C(=O)CC=NCC(C)C; 48.7
- CC(=O)[CH]C=NCC(C)C: CC(=O)[CH-]C=NCC(C)C; 53.7
- [O]CN1CCOC(C(F)(F)F)C1: [O-]CN1CCOC(C(F)(F)F)C1; 58.7